Reaction enthalpies from bond strengths, computed (gas phase, 298.15 K, bond dissociation enthalpies in kcal/mol, from a machine-learned potential, ±0.6 kcal/mol)

O=C(NCc1ccccc1)OCC1CC1 + S (hydrogen sulfide) -> Sc1ccccc1 (thiophenol) + CNC(=O)OCC1CC1; broken C-C in O=C(NCc1ccccc1)OCC1CC1 96.5, S-H in S (hydrogen sulfide) 90.9; formed C-S in Sc1ccccc1 (thiophenol) 87.6, C-H in CNC(=O)OCC1CC1 93.9; ΔH 187.4 - 181.5 = 5.9 kcal/mol